**Molecules in contact, calculated (isolated molecules, best geometry found, against the relaxed molecules far apart, machine-learned potential, ±0.1 kcal/mol)**

| pair | energy gained on contact (kcal/mol) |
| --- | --- |
| FC1CCC1 with CS | 1.0 |
| N[C@@H]1CSCS1 with c1cc[nH]c1 | 7.5 |
| OC(Cl)Cl with C=O | 9.0 |
| C/C(Cl)=N/O with Br | 5.4 |
| COC(=S)CN with Br | 8.3 |
| CC(=O)C1=CC1 with CC | 2.6 |